Vibrations, computed (isolated molecules, harmonic)

**NNC[C@](Cc1ccccn1)(c1nnn[nH]1)[C@@H]1CCCCO1, C14H21N7O**

Harmonic vibrations (cm^-1): 23, 49, 57, 74, 81, 87, 109, 120, 144, 165, 190, 206, 226, 251, 266, 283, 312, 333, 350, 364, 379, 410, 424, 455, 474, 481, 522, 572, 604, 620, 638, 685, 722, 759, 762, 775, 786, 823, 848, 853, 865, 867, 900, 908, 922, 947, 963, 981, 993, 1005, 1012, 1013, 1015, 1034, 1051, 1062, 1070, 1071, 1081, 1098, 1107, 1113, 1124, 1137, 1163, 1169, 1179, 1182, 1214, 1232, 1237, 1258, 1267, 1278, 1290, 1303, 1310, 1334, 1345, 1349, 1355, 1369, 1376, 1388, 1392, 1406, 1414, 1426, 1443, 1471, 1475, 1484, 1488, 1497, 1499, 1503, 1511, 1512, 1566, 1619, 1641, 1661, 2988, 3022, 3027, 3028, 3039, 3052, 3070, 3085, 3092, 3097, 3102, 3123, 3131, 3171, 3184, 3199, 3213, 3427, 3450, 3579, 3629
Zero-point energy: 228.6 kcal/mol
Entropy at 298.15 K (vibrations below 60 cm^-1 counted as 60): 595.4 J/(mol K)
Rotational constants (GHz): 0.426, 0.218, 0.196

**NNC[C@]1(OC(=O)[C@H]2CCCCN2)CCCC[C@@H]1F, C13H24FN3O2**

Harmonic vibrations (cm^-1): 27, 32, 61, 68, 78, 104, 110, 138, 150, 175, 210, 238, 246, 269, 281, 300, 315, 336, 344, 374, 375, 386, 433, 448, 453, 489, 541, 560, 583, 682, 722, 756, 766, 798, 809, 826, 832, 856, 863, 883, 897, 900, 938, 947, 951, 957, 970, 990, 1008, 1026, 1050, 1071, 1077, 1083, 1097, 1111, 1136, 1153, 1164, 1165, 1174, 1179, 1186, 1199, 1224, 1234, 1251, 1282, 1294, 1309, 1313, 1319, 1335, 1346, 1363, 1367, 1372, 1373, 1384, 1385, 1395, 1396, 1398, 1404, 1408, 1423, 1478, 1480, 1486, 1490, 1494, 1496, 1502, 1507, 1508, 1509, 1520, 1683, 1788, 3006, 3014, 3017, 3021, 3026, 3042, 3043, 3043, 3047, 3057, 3077, 3078, 3085, 3086, 3090, 3092, 3094, 3100, 3117, 3120, 3422, 3518, 3534, 3558
Zero-point energy: 238.9 kcal/mol
Entropy at 298.15 K (vibrations below 60 cm^-1 counted as 60): 582.3 J/(mol K)
Rotational constants (GHz): 0.566, 0.235, 0.201

**NNC[C@]1(S(N)(=O)=O)[C@H](F)[C@@]1(Cl)C(F)(F)F, C5H8ClF4N3O2S**

Harmonic vibrations (cm^-1): 38, 60, 80, 96, 138, 145, 178, 192, 197, 216, 242, 251, 273, 301, 307, 363, 370, 376, 407, 451, 506, 516, 518, 554, 563, 580, 624, 639, 712, 752, 796, 846, 880, 913, 944, 980, 991, 1026, 1080, 1103, 1150, 1163, 1177, 1195, 1201, 1225, 1242, 1267, 1308, 1316, 1366, 1411, 1425, 1442, 1487, 1509, 1616, 1665, 3040, 3136, 3206, 3348, 3427, 3487, 3565, 3608
Zero-point energy: 101.8 kcal/mol
Entropy at 298.15 K (vibrations below 60 cm^-1 counted as 60): 524.7 J/(mol K)
Rotational constants (GHz): 0.558, 0.424, 0.353

**NNC[C@]1(S(N)(=O)=O)[C@@H](F)[C@]1(Cl)C(F)(F)F, C5H8ClF4N3O2S**

Harmonic vibrations (cm^-1): 59, 68, 82, 92, 138, 164, 174, 195, 200, 211, 230, 252, 261, 298, 319, 360, 372, 401, 411, 454, 477, 509, 521, 537, 550, 573, 615, 636, 709, 763, 798, 849, 874, 910, 945, 973, 992, 1042, 1081, 1098, 1157, 1170, 1174, 1198, 1211, 1218, 1235, 1280, 1302, 1341, 1371, 1409, 1435, 1452, 1495, 1509, 1604, 1665, 3037, 3122, 3170, 3378, 3432, 3478, 3570, 3590
Zero-point energy: 101.8 kcal/mol
Entropy at 298.15 K (vibrations below 60 cm^-1 counted as 60): 523.4 J/(mol K)
Rotational constants (GHz): 0.599, 0.430, 0.338